## Deprotonation enthalpies (computed, gas phase, 298.15 K, machine-learned potential, ±0.02 eV)

### O=CCCc1ccc([N+](=O)[O-])cc1

{"ion_formed": "O=C[CH-]Cc1ccc([N+](=O)[O-])cc1", "atom": "C", "deprotonation_enthalpy_ev": 15.132}

### O=CCCc1ccccc1

{"ion_formed": "O=C[CH-]Cc1ccccc1", "atom": "C", "deprotonation_enthalpy_ev": 15.545}

### O=[N+]([O-])CCCc1ccccc1

{"ion_formed": "O=[N+]([O-])[CH-]CCc1ccccc1", "atom": "C", "deprotonation_enthalpy_ev": 15.282}

### O=[N+]([O-])NCCc1ccccc1

{"ion_formed": "O=[N+]([O-])[N-]CCc1ccccc1", "atom": "N", "deprotonation_enthalpy_ev": 14.731}

### O=[N+]([O-])c1ccc(CCO)cc1

{"ion_formed": "O=[N+]([O-])c1ccc(CC[O-])cc1", "atom": "O", "deprotonation_enthalpy_ev": 15.671}

### OB(O)CCBr

{"ion_formed": "[O-]B(O)CCBr", "atom": "O", "deprotonation_enthalpy_ev": 15.152}

### OB(O)CCF

{"ion_formed": "[O-]B(O)CCF", "atom": "O", "deprotonation_enthalpy_ev": 15.304}

### OCCBr

{"ion_formed": "[O-]CCBr", "atom": "O", "deprotonation_enthalpy_ev": 15.839}